Calculated effects of one substituent (gas phase, 298.15 K, machine-learned potential, ±0.5 kcal/mol)

Bond dissociation enthalpy

| substituent | molecule | product | bond dissociation enthalpy (kcal/mol) |
| --- | --- | --- | --- |
| difluoromethyl | O=CCC(CC1CC1)C(F)F | [CH2]C=O + FC(F)[CH]CC1CC1 | 83.3 |
| 2-thienyl | O=CCC(CC1CC1)c1cccs1 | [CH2]C=O + [CH](CC1CC1)c1cccs1 | 68.3 |
| cyclopropyl | O=CCC(CC1CC1)C1CC1 | [CH2]C=O + [CH](CC1CC1)C1CC1 | 80.5 |
| silyl | O=CCC([SiH3])CC1CC1 | [CH2]C=O + [SiH3][CH]CC1CC1 | 77.2 |
| benzyl | O=CCC(Cc1ccccc1)CC1CC1 | [CH2]C=O + [CH](Cc1ccccc1)CC1CC1 | 82.0 |
| H | O=CCCCC1CC1 | [CH2]C=O + [CH2]CC1CC1 | 82.9 |
| amino | NC(CC=O)CC1CC1 | N[CH]CC1CC1 + [CH2]C=O | 76.6 |
| methyl | CC(CC=O)CC1CC1 | C[CH]CC1CC1 + [CH2]C=O | 81.5 |
| vinyl | C=CC(CC=O)CC1CC1 | C=C[CH]CC1CC1 + [CH2]C=O | 68.3 |

| substituent | molecule | product | bond dissociation enthalpy (kcal/mol) |
| --- | --- | --- | --- |
| amino | COCNS(=O)(=O)c1cccc(N)c1 | COCNS(=O)(=O)c1cc[c]c(N)c1 + [H] | 113.4 |
| fluoro | COCNS(=O)(=O)c1cccc(F)c1 | COCNS(=O)(=O)c1cc[c]c(F)c1 + [H] | 115.5 |
| tert-butyl | COCNS(=O)(=O)c1cccc(C(C)(C)C)c1 | COCNS(=O)(=O)c1cc[c]c(C(C)(C)C)c1 + [H] | 111.7 |
| ethynyl | C#Cc1cccc(S(=O)(=O)NCOC)c1 | C#Cc1[c]ccc(S(=O)(=O)NCOC)c1 + [H] | 114.3 |
| cyclopropyl | COCNS(=O)(=O)c1cccc(C2CC2)c1 | COCNS(=O)(=O)c1cc[c]c(C2CC2)c1 + [H] | 113.2 |
| trifluoromethyl | COCNS(=O)(=O)c1cccc(C(F)(F)F)c1 | COCNS(=O)(=O)c1cc[c]c(C(F)(F)F)c1 + [H] | 114.5 |
| hydroxymethyl | COCNS(=O)(=O)c1cccc(CO)c1 | COCNS(=O)(=O)c1cc[c]c(CO)c1 + [H] | 113.7 |
| bromo | COCNS(=O)(=O)c1cccc(Br)c1 | COCNS(=O)(=O)c1cc[c]c(Br)c1 + [H] | 114.3 |
| formyl | COCNS(=O)(=O)c1cccc(C=O)c1 | COCNS(=O)(=O)c1cc[c]c(C=O)c1 + [H] | 113.8 |
| nitro | COCNS(=O)(=O)c1cccc([N+](=O)[O-])c1 | COCNS(=O)(=O)c1cc[c]c([N+](=O)[O-])c1 + [H] | 115.9 |
| aminomethyl | COCNS(=O)(=O)c1cccc(CN)c1 | COCNS(=O)(=O)c1cc[c]c(CN)c1 + [H] | 114.0 |
| cyano | COCNS(=O)(=O)c1cccc(C#N)c1 | COCNS(=O)(=O)c1cc[c]c(C#N)c1 + [H] | 114.8 |
| isopropyl | COCNS(=O)(=O)c1cccc(C(C)C)c1 | COCNS(=O)(=O)c1cc[c]c(C(C)C)c1 + [H] | 112.6 |
| hydroxy | COCNS(=O)(=O)c1cccc(O)c1 | COCNS(=O)(=O)c1cc[c]c(O)c1 + [H] | 114.0 |
| acetoxy | COCNS(=O)(=O)c1cccc(OC(C)=O)c1 | COCNS(=O)(=O)c1cc[c]c(OC(C)=O)c1 + [H] | 115.1 |
| carbamoyl | COCNS(=O)(=O)c1cccc(C(N)=O)c1 | COCNS(=O)(=O)c1cc[c]c(C(N)=O)c1 + [H] | 111.6 |
| methoxy | COCNS(=O)(=O)c1cccc(OC)c1 | COCNS(=O)(=O)c1cc[c]c(OC)c1 + [H] | 115.1 |
| mercapto | COCNS(=O)(=O)c1cccc(S)c1 | COCNS(=O)(=O)c1cc[c]c(S)c1 + [H] | 113.6 |
| ethyl | CCc1cccc(S(=O)(=O)NCOC)c1 | CCc1[c]ccc(S(=O)(=O)NCOC)c1 + [H] | 113.0 |
| acetamido | COCNS(=O)(=O)c1cccc(NC(C)=O)c1 | COCNS(=O)(=O)c1cc[c]c(NC(C)=O)c1 + [H] | 113.6 |
| dimethylamino | COCNS(=O)(=O)c1cccc(N(C)C)c1 | COCNS(=O)(=O)c1cc[c]c(N(C)C)c1 + [H] | 111.7 |
| acetyl | COCNS(=O)(=O)c1cccc(C(C)=O)c1 | COCNS(=O)(=O)c1cc[c]c(C(C)=O)c1 + [H] | 113.2 |
| vinyl | C=Cc1cccc(S(=O)(=O)NCOC)c1 | C=Cc1[c]ccc(S(=O)(=O)NCOC)c1 + [H] | 113.1 |
| methyl | COCNS(=O)(=O)c1cccc(C)c1 | COCNS(=O)(=O)c1cc[c]c(C)c1 + [H] | 112.8 |
| methylsulfonyl | COCNS(=O)(=O)c1cccc(S(C)(=O)=O)c1 | COCNS(=O)(=O)c1cc[c]c(S(C)(=O)=O)c1 + [H] | 115.0 |
| H | COCNS(=O)(=O)c1ccccc1 | COCNS(=O)(=O)c1cc[c]cc1 + [H] | 113.0 |
| carboxy | COCNS(=O)(=O)c1cccc(C(=O)O)c1 | COCNS(=O)(=O)c1cc[c]c(C(=O)O)c1 + [H] | 114.7 |
| chloro | COCNS(=O)(=O)c1cccc(Cl)c1 | COCNS(=O)(=O)c1cc[c]c(Cl)c1 + [H] | 114.8 |
| methoxycarbonyl | COCNS(=O)(=O)c1cccc(C(=O)OC)c1 | COCNS(=O)(=O)c1cc[c]c(C(=O)OC)c1 + [H] | 115.2 |
| methylthio | COCNS(=O)(=O)c1cccc(SC)c1 | COCNS(=O)(=O)c1cc[c]c(SC)c1 + [H] | 113.2 |

Proton affinity

| substituent | molecule | product | proton affinity (kcal/mol) |
| --- | --- | --- | --- |
| methyl | Cc1cc(C=O)on1 | Cc1cc(C=O)o[nH+]1 | 201.3 |
| tert-butyl | CC(C)(C)c1cc(C=O)on1 | CC(C)(C)c1cc(C=O)o[nH+]1 | 206.0 |
| dimethylamino | CN(C)c1cc(C=O)on1 | CN(C)c1cc(C=O)o[nH+]1 | 213.6 |
| acetyl | CC(=O)c1cc(C=O)on1 | CC(=O)c1cc(C=O)o[nH+]1 | 194.3 |
| bromo | O=Cc1cc(Br)no1 | O=Cc1cc(Br)[nH+]o1 | 193.5 |
| chloro | O=Cc1cc(Cl)no1 | O=Cc1cc(Cl)[nH+]o1 | 192.1 |
| fluoro | O=Cc1cc(F)no1 | O=Cc1cc(F)[nH+]o1 | 188.1 |
| formyl | O=Cc1cc(C=O)on1 | O=Cc1cc(C=O)o[nH+]1 | 189.7 |
| ethyl | CCc1cc(C=O)on1 | CCc1cc(C=O)o[nH+]1 | 202.8 |
| methoxycarbonyl | COC(=O)c1cc(C=O)on1 | COC(=O)c1cc(C=O)o[nH+]1 | 197.2 |
| acetoxy | CC(=O)Oc1cc(C=O)on1 | CC(=O)Oc1cc(C=O)o[nH+]1 | 204.7 |
| methylthio | CSc1cc(C=O)on1 | CSc1cc(C=O)o[nH+]1 | 202.1 |
| mercapto | O=Cc1cc(S)no1 | O=Cc1cc(S)[nH+]o1 | 197.7 |
| nitro | O=Cc1cc([N+](=O)[O-])no1 | O=Cc1cc([N+](=O)[O-])[nH+]o1 | 181.3 |
| acetamido | CC(=O)Nc1cc(C=O)on1 | CC(=O)Nc1cc(C=O)o[nH+]1 | 209.4 |
| benzyl | O=Cc1cc(Cc2ccccc2)no1 | O=Cc1cc(Cc2ccccc2)[nH+]o1 | 207.2 |
| aminomethyl | NCc1cc(C=O)on1 | NCc1cc(C=O)o[nH+]1 | 207.8 |
| H | O=Cc1ccno1 | O=Cc1cc[nH+]o1 | 195.0 |
| amino | Nc1cc(C=O)on1 | Nc1cc(C=O)o[nH+]1 | 206.4 |
| methoxy | COc1cc(C=O)on1 | COc1cc(C=O)o[nH+]1 | 202.0 |
| cyclopropyl | O=Cc1cc(C2CC2)no1 | O=Cc1cc(C2CC2)[nH+]o1 | 205.6 |
| isopropyl | CC(C)c1cc(C=O)on1 | CC(C)c1cc(C=O)o[nH+]1 | 204.1 |
| vinyl | C=Cc1cc(C=O)on1 | C=Cc1cc(C=O)o[nH+]1 | 201.5 |
| trifluoromethyl | O=Cc1cc(C(F)(F)F)no1 | O=Cc1cc(C(F)(F)F)[nH+]o1 | 186.3 |
| carboxy | O=Cc1cc(C(=O)O)no1 | O=Cc1cc(C(=O)O)[nH+]o1 | 193.3 |
| hydroxymethyl | O=Cc1cc(CO)no1 | O=Cc1cc(CO)[nH+]o1 | 205.0 |
| cyano | N#Cc1cc(C=O)on1 | N#Cc1cc(C=O)o[nH+]1 | 181.8 |
| ethynyl | C#Cc1cc(C=O)on1 | C#Cc1cc(C=O)o[nH+]1 | 197.0 |
| carbamoyl | NC(=O)c1cc(C=O)on1 | NC(=O)c1cc(C=O)o[nH+]1 | 194.1 |
| hydroxy | O=Cc1cc(O)no1 | O=Cc1cc(O)[nH+]o1 | 197.2 |
| methylsulfonyl | CS(=O)(=O)c1cc(C=O)on1 | CS(=O)(=O)c1cc(C=O)o[nH+]1 | 190.4 |
| phenyl | O=Cc1cc(-c2ccccc2)no1 | O=Cc1cc(-c2ccccc2)[nH+]o1 | 205.2 |